# Electron affinities of radicals (calculated, gas phase, 298.15 K, ±0.019 eV)

radical,anion,electron affinity (eV)
CC(C)CC([NH])O,CC(C)CC([NH-])O,1.444
CC(C)CC(N)[O],CC(C)CC(N)[O-],2.211
CC([NH])(N)O,CC([NH-])(N)O,1.512
CC(N)(N)[O],CC(N)(N)[O-],2.214
CC([NH])(O)B(O)O,CC([NH-])(O)B(O)O,1.773
CC(N)(O)B([O])O,CC(N)(O)B([O-])O,2.851
CC([NH])(O)C#N,CC([NH-])(O)C#N,2.223
CC(N)([O])C#N,CC(N)([O-])C#N,3.000
CC([NH])(O)C(F)(F)F,CC([NH-])(O)C(F)(F)F,2.048
CC(N)([O])C(F)(F)F,CC(N)([O-])C(F)(F)F,2.748
CC([NH])(O)C(F)F,CC([NH-])(O)C(F)F,1.905
CC(N)([O])C(F)F,CC(N)([O-])C(F)F,2.580
CC([NH])(O)C1CC1,CC([NH-])(O)C1CC1,1.534
CC(N)([O])C1CC1,CC(N)([O-])C1CC1,2.200
CC([NH])(O)C1CO1,CC([NH-])(O)C1CO1,1.584
CC(N)([O])C1CO1,CC(N)([O-])C1CO1,2.309
CC([NH])(O)C=O,CC([NH-])(O)C=O,1.890
CC(N)([O])C=O,CC(N)([O-])C=O,2.608
CC([NH])(O)CC#N,CC([NH-])(O)CC#N,1.994
CC(N)([O])CC#N,CC(N)([O-])CC#N,2.709
CC(N)(O)[CH]C#N,CC(N)(O)[CH-]C#N,1.951
CC([NH])(O)CCl,CC([NH-])(O)CCl,1.793
CC(N)([O])CCl,CC(N)([O-])CCl,2.519
CC([NH])(O)CN,CC([NH-])(O)CN,1.483
CC(N)([O])CN,CC(N)([O-])CN,2.213
CC(N)(O)C[NH],CC(N)(O)C[NH-],1.491